Enthalpies of isomers of C7H10F3NO3, computed (isolated molecules, 298.15 K, machine-learned potential, ±1 kJ/mol)

isomer	relative enthalpy (kJ/mol)
CN(C)[C@H]1C(=O)OC[C@@H]1OC(F)(F)F	0.0
CN(C)[C@H]1C(=O)OC[C@H]1OC(F)(F)F	7.7